Electron affinities of radicals, computed (gas phase, 298.15 K, from a machine-learned potential, ±0.02 eV):

{"radical": "[NH]C(=O)C(O)COP(=O)(O)O", "anion": "[NH-]C(=O)C(O)COP(=O)(O)O", "electron_affinity_ev": 4.066}
{"radical": "Cc1ccc(C(CO)OP([O])(=O)O)cc1", "anion": "Cc1ccc(C(CO)OP(=O)([O-])O)cc1", "electron_affinity_ev": 4.788}
{"radical": "NC(=O)C(O)COP([O])(=O)O", "anion": "NC(=O)C(O)COP(=O)([O-])O", "electron_affinity_ev": 4.901}
{"radical": "N#CCC(CO)OP([O])(=O)O", "anion": "N#CCC(CO)OP(=O)([O-])O", "electron_affinity_ev": 5.051}
{"radical": "N#Cc1ccc(C(O)COP([O])(=O)O)cc1", "anion": "N#Cc1ccc(C(O)COP(=O)([O-])O)cc1", "electron_affinity_ev": 5.091}
{"radical": "N#Cc1ccc(C(CO)OP([O])(=O)O)cc1", "anion": "N#Cc1ccc(C(CO)OP(=O)([O-])O)cc1", "electron_affinity_ev": 5.095}
{"radical": "N#CC(O)COP([O])(=O)O", "anion": "N#CC(O)COP(=O)([O-])O", "electron_affinity_ev": 5.207}